One bond to hydrogen stretched or pressed, calculated positions (bohr) and forces (hartree/bohr, ±0.00018). Atoms in the order of the SMILES, hydrogens last

molecule                           bond     relaxed length (bohr)  length (bohr)  force on H, away from its neighbour (hartree/bohr)  energy above the relaxed shape (hartree)
C=C(/C=C\CF)[N+](=O)[O-]           C1–H11   2.037                  2.241          -0.0558                                             0.0063
C=CC/C=C(\C1CC1)[N+](=O)[O-]       C2–H14   2.047                  1.883          0.0755                                              0.0057
FC[C@H]1OCOO1                      C5–H11   2.059                  1.894          0.0725                                              0.0055
O=C(CB(O)O)[C@H](O)c1ccco1         O6–H17   1.814                  1.595          0.1774                                              0.0169
CN(C)C=N                           C1–H8    2.070                  1.822          0.1193                                              0.0129
C=C/C=C(\C=O)C(=O)OC               C3–H14   2.048                  2.459          -0.0809                                             0.0203
CC(=O)C[C@@H]1C=C[C@@H](Br)C=C1    C11–H22  2.046                  1.882          0.0753                                              0.0057
COc1ccc([C@H]2NC(=O)[C@H]2CCl)cc1  C5–H20   2.043                  2.454          -0.0811                                             0.0203

**C=C(/C=C\CF)[N+](=O)[O-]**

{"atoms": ["C", "C", "C", "C", "C", "F", "N", "O", "O", "H", "H", "H", "H", "H", "H"],
 "positions": [[2.006, 0.936, -2.174], [1.075, -1.13, -1.075], [0.212, -1.415, 1.534], [-1.148, 0.311, 2.788], [-2.137, 2.704, 1.668], [-0.373, 4.65, 1.954], [0.958, -3.467, -2.615], [1.69, -3.388, -4.799], [0.115, -5.35, -1.57], [2.196, 2.656, -1.094], [2.656, 0.871, -4.318], [0.744, -3.146, 2.476], [-1.586, -0.051, 4.752], [-3.854, 3.311, 2.621], [-2.499, 2.499, -0.345]],
 "forces": [[0.0151, -0.0011, -0.049], [0.0009, 0.0002, -0.0031], [0.0003, 0.0002, 0.0003], [-0.0005, 0.0006, 0.0001], [0.0, -0.0004, 0.0005], [0.0, -0.0001, 0.0], [0.0003, -0.0004, -0.0008], [-0.0003, -0.0008, 0.0003], [-0.0001, 0.0002, 0.0003], [0.0005, 0.0004, -0.0012], [-0.0164, 0.0012, 0.0533], [0.0001, -0.0001, -0.0002], [0.0, 0.0, -0.0002], [0.0001, 0.0001, -0.0001], [0.0, 0.0, -0.0002]]}

**C=CC/C=C(\C1CC1)[N+](=O)[O-]**

{"atoms": ["C", "C", "C", "C", "C", "C", "C", "C", "N", "O", "O", "H", "H", "H", "H", "H", "H", "H", "H", "H", "H", "H"],
 "positions": [[-1.666, -2.214, 4.411], [-3.404, -0.782, 3.286], [-3.471, -0.159, 0.512], [-1.631, -1.654, -1.016], [0.42, -0.725, -2.142], [1.445, 1.867, -2.101], [3.947, 2.301, -0.818], [1.57, 3.288, 0.363], [1.889, -2.513, -3.723], [3.286, -1.571, -5.302], [1.619, -4.783, -3.391], [-0.131, -3.067, 3.362], [-1.742, -2.569, 6.419], [-4.787, -0.029, 4.318], [-5.37, -0.561, -0.198], [-3.169, 1.861, 0.251], [-1.988, -3.658, -1.231], [1.128, 2.967, -3.791], [4.829, 0.684, 0.061], [5.23, 3.615, -1.7], [0.897, 2.342, 2.04], [1.22, 5.296, 0.3]],
 "forces": [[0.0012, -0.0004, -0.0016], [0.0533, -0.0291, -0.0396], [0.0012, -0.0014, -0.0005], [-0.0008, -0.0002, 0.0001], [0.0004, 0.0, -0.0001], [0.0004, 0.0001, 0.0005], [-0.0005, -0.0001, 0.0], [0.0001, 0.0, -0.0003], [-0.0001, 0.0003, 0.0002], [0.0001, -0.0001, -0.0001], [0.0, -0.0002, -0.0002], [0.0, -0.0002, 0.0004], [-0.0001, 0.0001, 0.0002], [-0.0555, 0.0303, 0.0413], [0.0001, 0.0001, 0.0001], [0.0, 0.0004, -0.0001], [0.0001, 0.0004, 0.0], [-0.0001, 0.0001, -0.0003], [0.0001, -0.0001, 0.0001], [0.0, 0.0001, -0.0001], [-0.0001, -0.0002, 0.0002], [0.0, 0.0001, -0.0001]]}

**FC[C@H]1OCOO1**

{"atoms": ["F", "C", "C", "O", "C", "O", "O", "H", "H", "H", "H", "H"],
 "positions": [[4.662, -1.665, 0.948], [2.663, -1.163, -0.651], [0.978, 0.792, 0.56], [-0.819, 1.6, -1.244], [-3.159, 0.715, -0.315], [-2.544, -1.323, 1.265], [-0.436, -0.172, 2.611], [1.605, -2.897, -0.971], [3.404, -0.433, -2.426], [2.062, 2.369, 1.325], [-4.037, 2.079, 0.663], [-4.304, -0.019, -1.853]],
 "forces": [[0.0001, -0.0001, 0.0002], [0.0003, 0.0003, -0.0004], [0.0004, 0.0002, -0.0004], [0.0016, 0.0005, -0.001], [0.0301, -0.05, -0.0365], [0.0006, -0.0021, 0.0005], [-0.0004, 0.0002, 0.0004], [-0.0001, -0.0001, 0.0], [-0.0002, -0.0001, 0.0002], [-0.0001, -0.0001, 0.0], [-0.0331, 0.0524, 0.0377], [0.0007, -0.0009, -0.0007]]}

**O=C(CB(O)O)[C@H](O)c1ccco1**

{"atoms": ["O", "C", "C", "B", "O", "O", "C", "O", "C", "C", "C", "C", "O", "H", "H", "H", "H", "H", "H", "H", "H", "H"],
 "positions": [[-4.379, 1.9, 1.166], [-2.926, 0.867, -0.288], [-1.331, 2.307, -2.111], [0.366, 4.346, -0.692], [-0.476, 5.598, 1.378], [2.68, 4.869, -1.665], [-2.65, -2.001, -0.166], [-4.256, -3.0, 1.684], [0.057, -2.639, 0.28], [1.69, -4.272, -0.827], [4.052, -3.973, 0.459], [3.662, -2.173, 2.236], [1.239, -1.326, 2.156], [-2.611, 3.38, -3.328], [-0.193, 1.067, -3.29], [-2.123, 5.016, 1.892], [3.421, 6.008, -0.829], [-3.155, -2.75, -2.03], [-5.065, -1.558, 2.463], [1.257, -5.541, -2.356], [5.79, -4.962, 0.112], [4.851, -1.319, 3.643]],
 "forces": [[-0.0006, 0.0005, 0.0008], [0.0006, -0.0002, -0.001], [-0.0001, -0.0002, 0.0007], [-0.0028, -0.0029, -0.0017], [0.0021, 0.0003, -0.001], [-0.0842, -0.1235, -0.0879], [0.0003, -0.0003, -0.0001], [0.0003, -0.0005, -0.0002], [-0.0006, 0.0003, 0.0], [-0.0002, -0.0004, -0.0005], [-0.0005, 0.0007, 0.0006], [0.0007, -0.0001, 0.0003], [-0.0001, 0.0, -0.0002], [-0.0002, 0.0002, -0.0003], [0.0, 0.0, 0.0], [-0.0005, -0.0004, 0.0], [0.0856, 0.1265, 0.0904], [0.0001, 0.0001, 0.0002], [-0.0004, 0.0005, 0.0003], [0.0001, 0.0001, 0.0001], [0.0004, -0.0003, -0.0002], [-0.0001, -0.0001, -0.0002]]}

**CN(C)C=N**

{"atoms": ["C", "N", "C", "C", "N", "H", "H", "H", "H", "H", "H", "H", "H"],
 "positions": [[-0.415, 1.813, 1.925], [0.311, 0.332, -0.253], [2.789, -0.804, -0.177], [-1.552, -0.817, -1.611], [-3.903, -0.412, -1.214], [-2.094, 2.899, 1.471], [1.129, 3.076, 2.417], [-0.797, 0.755, 3.358], [4.22, 0.659, 0.031], [2.988, -2.134, 1.396], [3.143, -1.811, -1.934], [-0.82, -2.057, -3.088], [-4.944, -1.354, -2.516]],
 "forces": [[0.0225, 0.0675, -0.0873], [0.0, -0.001, -0.0031], [0.0, -0.0001, 0.0004], [0.0016, -0.0002, -0.0006], [-0.0012, 0.0, 0.0001], [0.0008, 0.0015, -0.0017], [0.0006, 0.0019, -0.0016], [-0.0248, -0.0699, 0.0935], [0.0001, 0.0001, -0.0001], [0.0002, -0.0001, -0.0003], [0.0, -0.0002, 0.0], [0.0, 0.0002, 0.0003], [0.0002, 0.0002, 0.0002]]}

**C=C/C=C(\C=O)C(=O)OC**

{"atoms": ["C", "C", "C", "C", "C", "O", "C", "O", "O", "C", "H", "H", "H", "H", "H", "H", "H", "H"],
 "positions": [[5.43, 3.425, -0.001], [4.215, 1.448, -1.022], [1.684, 0.819, -0.203], [0.213, -1.1, -1.037], [0.955, -2.955, -3.008], [2.97, -2.96, -4.102], [-2.361, -1.488, 0.014], [-3.752, -3.177, -0.641], [-3.001, 0.223, 1.771], [-5.479, -0.122, 2.805], [7.321, 3.925, -0.583], [4.548, 4.576, 1.441], [5.086, 0.294, -2.459], [0.732, 2.275, 1.535], [-0.494, -4.378, -3.426], [-6.894, 0.03, 1.326], [-5.629, -1.965, 3.696], [-5.706, 1.373, 4.185]],
 "forces": [[0.001, -0.0002, -0.0005], [-0.002, 0.003, 0.0036], [-0.0263, 0.043, 0.0504], [-0.0023, 0.0032, 0.0036], [0.0014, 0.0003, -0.0002], [-0.0003, -0.0002, -0.0001], [0.0, 0.0004, 0.0006], [-0.0002, -0.0002, -0.0002], [-0.0017, -0.0008, 0.0001], [0.0003, 0.0002, 0.0001], [-0.0001, 0.0, -0.0001], [-0.0004, -0.0001, 0.0], [-0.0006, -0.0005, -0.0001], [0.0315, -0.0478, -0.0572], [-0.0001, 0.0002, 0.0002], [-0.0002, 0.0, -0.0001], [-0.0001, -0.0003, 0.0001], [0.0, 0.0, -0.0001]]}

**CC(=O)C[C@@H]1C=C[C@@H](Br)C=C1**

{"atoms": ["C", "C", "O", "C", "C", "C", "C", "C", "Br", "C", "C", "H", "H", "H", "H", "H", "H", "H", "H", "H", "H", "H"],
 "positions": [[-1.44, -4.771, -4.518], [-2.229, -2.828, -2.593], [-4.165, -3.025, -1.389], [-0.462, -0.6, -2.27], [-1.024, 1.037, 0.051], [0.483, 3.426, -0.088], [2.116, 4.176, 1.677], [2.565, 2.722, 4.033], [1.65, 4.913, 6.96], [1.094, 0.344, 4.218], [-0.534, -0.398, 2.441], [-0.95, -3.862, -6.3], [-2.946, -6.136, -4.803], [0.25, -5.738, -3.843], [1.487, -1.28, -2.215], [-0.62, 0.538, -3.993], [-3.041, 1.496, -0.022], [0.237, 4.574, -1.768], [3.165, 5.916, 1.449], [4.569, 2.42, 4.378], [1.368, -0.784, 5.901], [-1.497, -1.999, 2.671]],
 "forces": [[-0.0006, -0.0003, 0.0001], [0.0001, 0.0, -0.0002], [0.0002, 0.0001, 0.0003], [0.0, 0.0001, 0.0], [0.0012, 0.0012, 0.0004], [-0.0007, -0.0002, -0.001], [0.0005, 0.0007, 0.0003], [0.0007, -0.0001, 0.0003], [-0.0001, 0.0, -0.0001], [0.0004, 0.0011, -0.0005], [0.0367, 0.0617, -0.0092], [0.0, -0.0001, 0.0], [0.0003, 0.0004, 0.0], [0.0001, -0.0002, 0.0], [0.0, 0.0, -0.0001], [0.0, -0.0002, 0.0001], [-0.0001, 0.0001, 0.0], [0.0, -0.0001, 0.0003], [-0.0002, -0.0003, 0.0001], [-0.0004, 0.0001, 0.0], [0.0, 0.0, 0.0], [-0.0384, -0.0641, 0.0092]]}

**COc1ccc([C@H]2NC(=O)[C@H]2CCl)cc1**

{"atoms": ["C", "O", "C", "C", "C", "C", "C", "N", "C", "O", "C", "C", "Cl", "C", "C", "H", "H", "H", "H", "H", "H", "H", "H", "H", "H", "H", "H"],
 "positions": [[1.909, -1.476, 8.199], [-0.008, -2.257, 6.507], [0.322, -1.688, 4.029], [-1.622, -2.433, 2.41], [-1.464, -1.926, -0.152], [0.631, -0.678, -1.16], [0.806, -0.014, -3.911], [-0.769, -1.529, -5.611], [-2.261, 0.408, -6.432], [-4.052, 0.515, -7.825], [-0.732, 2.334, -4.869], [-2.228, 3.871, -3.01], [-0.205, 5.987, -1.317], [2.562, 0.033, 0.47], [2.431, -0.453, 3.054], [1.292, -2.064, 10.063], [2.141, 0.572, 8.166], [3.709, -2.379, 7.755], [-3.237, -3.4, 3.202], [-3.29, -2.632, -1.631], [2.778, 0.06, -4.496], [-0.8, -3.392, -5.995], [0.388, 3.56, -6.086], [-3.62, 5.02, -3.987], [-3.162, 2.699, -1.609], [4.2, 1.008, -0.272], [3.964, 0.136, 4.262]],
 "forces": [[0.0005, 0.0001, 0.0], [-0.0006, -0.0003, 0.0], [0.0011, 0.0005, -0.0004], [-0.0044, -0.0016, -0.0023], [-0.0538, -0.0211, -0.042], [-0.0031, -0.0011, -0.0039], [-0.0009, -0.0002, -0.0006], [0.001, 0.0004, -0.0008], [0.0, 0.0002, 0.0001], [0.0002, -0.0001, 0.0001], [-0.0001, 0.0001, -0.0003], [0.0003, 0.0003, 0.0], [-0.0001, 0.0001, 0.0001], [-0.0006, -0.0005, 0.0016], [0.0004, 0.0003, -0.0003], [-0.0001, -0.0001, -0.0001], [0.0, 0.0, 0.0], [-0.0001, 0.0, 0.0], [0.0004, 0.0002, 0.0001], [0.0604, 0.0235, 0.0488], [0.0003, -0.0001, -0.0001], [0.0, 0.0, 0.0002], [-0.0001, -0.0001, 0.0001], [0.0, 0.0, -0.0001], [-0.0002, -0.0003, 0.0002], [-0.0002, -0.0001, -0.0003], [-0.0001, 0.0, -0.0001]]}